Acidities, computed (isolated molecules, 298.15 K, ±0.4 kcal/mol)

formic acid (O=CO)

ion formed,atom,deprotonation enthalpy (kcal/mol)
formate (O=C[O-]),O,344.1

C#CC=S

ion formed,atom,deprotonation enthalpy (kcal/mol)
[C-]#CC=S,C,355.8